**Geometry, computed (isolated molecules, Å, at the energy minimum)**

15
C4H7N2OP
C 1.598 -1.012 -0.540
H 0.938 -1.238 -1.376
H -0.239 -2.484 1.374
C -0.240 0.987 -0.008
C -0.366 2.308 0.273
H -1.413 -1.213 1.724
H -1.144 -1.727 0.044
H 2.091 -1.926 -0.211
N -1.507 1.857 -1.558
N -0.985 0.792 -1.168
H 2.365 -0.311 -0.866
H 0.026 2.920 1.064
P 0.673 -0.303 0.878
O -1.130 2.900 -0.637
C -0.666 -1.551 1.007
SMILES: CP(C)c1conn1

32
C13H15BrNPS
C 0.820 1.335 1.095
H 2.740 -0.468 -1.173
Br 3.943 -1.377 1.184
C 1.788 0.456 0.494
C -0.126 -3.461 -0.516
C -1.966 -2.537 -1.739
H 0.312 1.899 3.164
C -0.637 3.758 1.219
N 0.770 -0.080 -1.729
H -0.956 3.468 2.219
C 0.906 1.336 2.462
H 1.613 -2.230 -0.326
S 2.130 0.296 3.049
H -1.671 -0.566 -2.532
C -1.908 1.385 0.450
P -0.363 2.322 0.112
H -2.081 1.286 1.522
H 0.196 0.710 -1.974
C 1.965 0.277 -0.994
C -1.416 -3.592 -1.014
H 0.274 4.351 1.287
C -1.240 -1.378 -1.958
H 0.319 -4.268 0.050
H 2.323 1.214 -1.421
H -1.839 0.390 0.011
C 2.546 -0.159 1.450
H -2.750 1.907 -0.005
C 0.061 -1.241 -1.454
C 0.612 -2.300 -0.727
H -1.416 4.379 0.776
H -2.967 -2.619 -2.139
H -1.982 -4.495 -0.843
SMILES: CP(C)c1csc(Br)c1CNc1ccccc1

49
C15H27N4OPS
H -0.209 3.086 0.525
C 2.032 -3.489 -0.006
C -0.215 0.556 -1.011
C -1.896 2.866 -2.628
P 3.835 -2.251 1.748
H 2.559 -2.062 3.831
C 0.008 -2.586 0.936
N -1.846 1.213 0.697
C 3.492 -2.538 3.529
C -1.255 1.623 -0.568
H 2.744 -0.103 2.206
H 1.156 1.138 0.610
H 1.718 1.704 -0.985
C -1.262 2.093 -3.771
H -3.024 2.479 -0.982
C -1.517 -1.314 2.192
H -2.526 -0.520 -0.218
H -3.105 -0.025 2.737
H -3.626 -1.444 1.837
H -0.891 -0.383 -2.808
C -2.853 -0.677 1.897
C 0.070 1.431 -3.435
C -2.825 0.129 0.604
H -1.110 2.794 -4.595
H 3.689 -0.062 0.701
N 1.025 -2.158 1.608
H -0.722 -0.573 2.184
C 2.201 -2.673 1.069
H 4.520 0.017 2.258
H -2.263 2.023 1.144
N -0.152 2.579 -0.350
H 0.519 1.078 -4.365
H 4.316 -2.131 4.115
N -2.288 2.018 -1.501
H -1.508 -1.840 3.146
H 2.794 -3.998 -0.571
S 0.359 -3.645 -0.397
H 3.431 -3.608 3.725
C -0.052 0.241 -2.486
C 3.672 -0.420 1.730
H -0.348 -0.377 -0.468
H 0.754 2.177 -3.021
C 0.841 1.481 -0.377
H -3.831 0.483 0.364
H -2.811 3.335 -2.992
O -1.268 -2.276 1.144
H 0.844 -0.381 -2.575
H -1.213 3.658 -2.307
H -1.966 1.332 -4.119
SMILES: CP(C)c1csc(OCCCN[C@]23NCCCC[C@H]2CN3)n1

37
C10H17BNO5PS2
H 3.032 1.339 -2.825
H -3.148 0.617 2.399
B 1.630 -0.255 1.317
O 2.126 0.478 2.346
O 3.737 0.214 0.149
H 2.522 -1.399 -0.377
H -1.785 0.163 -1.702
C 4.248 0.645 -1.127
H -1.771 -2.676 0.627
S 0.084 2.475 -1.184
C -2.498 -2.693 -0.184
C 2.434 -0.357 -0.043
H 1.010 -0.015 -1.673
H -3.463 -1.851 2.427
H 3.166 -0.422 -2.679
C 1.872 0.456 -1.205
C 3.091 0.512 -2.123
H 3.011 0.787 2.123
H -2.977 -3.670 -0.233
C -1.151 1.640 -0.276
O 0.131 3.814 -0.699
H -4.847 -2.727 1.745
H -0.023 -0.682 2.232
H 5.103 0.027 -1.399
P -3.797 -1.406 0.027
O 0.430 -0.880 1.409
H -5.000 -1.011 2.103
C -4.313 -1.777 1.746
O -0.138 2.148 -2.553
H -1.977 -2.528 -1.127
N 1.499 1.804 -0.770
C -2.609 0.759 1.476
H 4.579 1.676 -1.016
C -2.711 0.024 0.321
S -1.512 2.069 1.345
H 1.878 2.148 0.100
C -1.864 0.553 -0.697
SMILES: CP(C)c1csc(S(=O)(=O)N[C@H]2CCO[C@H]2B(O)O)c1

37
C10H17BNO5PS2
C -0.697 1.503 1.768
C 1.203 1.209 0.459
B 1.178 -3.445 -0.558
H 2.715 -1.070 -0.716
H -3.490 2.156 4.213
H -0.375 -2.221 -4.493
O 2.233 -3.163 0.257
C -2.399 3.703 1.832
H -1.639 4.166 2.462
C 0.318 -0.718 -3.064
H 1.955 -2.773 -2.538
S 1.776 0.811 2.025
O 0.239 -4.351 -0.202
H -1.743 2.427 4.353
H -2.398 0.776 4.225
C -0.525 -1.937 -3.451
H -3.376 4.119 2.076
O -0.112 -3.021 -2.599
H -0.650 1.827 -0.438
O 1.579 1.795 -1.989
C 0.230 1.107 2.699
H 2.223 -3.671 1.072
H -0.261 0.200 -3.027
C -2.510 1.806 3.889
H -0.436 -4.399 -0.887
S 2.223 1.060 -0.953
H -2.186 3.935 0.789
C -0.122 1.547 0.462
C 0.891 -1.123 -1.709
N 2.176 -0.517 -1.376
H -1.589 -1.780 -3.282
H 0.153 -0.944 -0.917
H 0.091 0.991 3.762
O 3.563 1.317 -0.546
P -2.454 1.879 2.059
C 1.068 -2.630 -1.904
H 1.147 -0.569 -3.754
SMILES: CP(C)c1csc(S(=O)(=O)N[C@H]2CCO[C@@H]2B(O)O)c1

15
C4H7N2PS
C 0.492 0.815 0.391
P 0.657 -0.938 -0.092
N -0.694 1.500 0.262
H 0.640 -0.304 -2.436
H -1.010 -0.301 -1.775
H 2.512 1.298 1.109
C -0.055 -0.825 -1.780
S 0.889 3.137 1.202
C -0.805 -1.605 0.797
N -0.652 2.724 0.643
C 1.496 1.593 0.909
H -0.963 -2.635 0.479
H -0.195 -1.835 -2.166
H -1.698 -1.018 0.589
H -0.614 -1.606 1.869
SMILES: CP(C)c1csnn1